Conformers, calculated (isolated molecules, atoms numbered as in the SMILES, hydrogens last, ±0.4 kJ/mol)

CC(=O)OCC(=S)c1ccc(F)cc1

conformer	shape	relative energy (kJ/mol)
1	C1-C2-O4-C5 -179°; C2-O4-C5-C6 -129°; O4-C5-C6-S7 -126°; C5-C6-C8-C9 23°	0.0
2	C1-C2-O4-C5 -178°; C2-O4-C5-C6 128°; O4-C5-C6-S7 126°; C5-C6-C8-C9 157°	0.2
3	C1-C2-O4-C5 -178°; C2-O4-C5-C6 65°; O4-C5-C6-S7 -153°; C5-C6-C8-C9 -152°	1.8
4	C1-C2-O4-C5 -175°; C2-O4-C5-C6 72°; O4-C5-C6-S7 30°; C5-C6-C8-C9 44°	2.4
5	C1-C2-O4-C5 179°; C2-O4-C5-C6 167°; O4-C5-C6-S7 127°; C5-C6-C8-C9 163°	3.3

CC(=O)OCC(=S)c1ccc(N)cc1

conformer	shape	relative energy (kJ/mol)
1	C1-C2-O4-C5 180°; C2-O4-C5-C6 130°; O4-C5-C6-S7 123°; C5-C6-C8-C9 -19°; C10-C11-N12-H22 23°	0.0
2	C1-C2-O4-C5 -179°; C2-O4-C5-C6 129°; O4-C5-C6-S7 122°; C5-C6-C8-C9 -19°; C10-C11-N12-H22 24°	0.1
3	C1-C2-O4-C5 179°; C2-O4-C5-C6 167°; O4-C5-C6-S7 123°; C5-C6-C8-C9 169°; C10-C11-N12-H22 -159°	2.7
4	C1-C2-O4-C5 -177°; C2-O4-C5-C6 66°; O4-C5-C6-S7 -151°; C5-C6-C8-C9 25°; C10-C11-N12-H22 -159°	3.0
5	C1-C2-O4-C5 -174°; C2-O4-C5-C6 73°; O4-C5-C6-S7 31°; C5-C6-C8-C9 -144°; C10-C11-N12-H22 -160°	3.5

CC(=S)B(O)O

conformer	shape	relative energy (kJ/mol)
1	C1-C2-B4-O5 0°; C2-B4-O5-H10 180°; C2-B4-O6-H11 0°	0.0
2	C1-C2-B4-O5 0°; C2-B4-O5-H10 0°; C2-B4-O6-H11 0°	13.8
3	C1-C2-B4-O5 0°; C2-B4-O5-H10 0°; C2-B4-O6-H11 180°	27.5

CC(=S)C(=O)O

conformer	shape	relative energy (kJ/mol)
1	C1-C2-C4-O5 0°; C2-C4-O6-H10 0°	0.0
2	C1-C2-C4-O5 0°; C2-C4-O6-H10 180°	9.2

CC(=S)C(C)C

conformer	shape	relative energy (kJ/mol)
1	C1-C2-C4-C5 118°	0.0
2	C1-C2-C4-C5 -48°	0.7

CC(=S)CCO

conformer	shape	relative energy (kJ/mol)
1	C1-C2-C4-C5 96°; C2-C4-C5-O6 74°; C4-C5-O6-H14 -42°	0.0
2	C1-C2-C4-C5 -99°; C2-C4-C5-O6 63°; C4-C5-O6-H14 -173°	0.5
3	C1-C2-C4-C5 92°; C2-C4-C5-O6 -176°; C4-C5-O6-H14 -69°	4.6
4	C1-C2-C4-C5 -93°; C2-C4-C5-O6 179°; C4-C5-O6-H14 -68°	6.9